**Calculated bond strengths (isolated molecules, 298.15 K, some bonds left out, machine-learned potential, ±0.6 kcal/mol)**

**CC(=O)OC1CCCC(OO)C1**

| bond | radicals formed | bond dissociation enthalpy (kcal/mol) |
| --- | --- | --- |
| O-O | CC(=O)OC1CCCC([O])C1 + hydroxyl radical, [OH] | 45.1 |
| C-O | CC(=O)OC1C[CH]CCC1 + [O]O | 71.2 |
| O-H | CC(=O)OC1CCCC(O[O])C1 + hydrogen atom, [H] | 85.3 |
| C-O | CC([O])=O + OOC1C[CH]CCC1 | 90.2 |
| C-C | methyl radical, [CH3] + O=[C]OC1CCCC(OO)C1 | 93.7 |
| C-H | [CH2]C(=O)OC1CCCC(OO)C1 + hydrogen atom, [H] | 98.5 |
| C-H | CC(=O)OC1CC[CH]C(OO)C1 + hydrogen atom, [H] | 98.7 |
| C-O | acetyl radical, C[C]=O + [O]C1CCCC(OO)C1 | 99.2 |
| C-H | CC(=O)O[C]1CCCC(OO)C1 + hydrogen atom, [H] | 99.4 |
| C-H | CC(=O)OC1C[CH]CC(OO)C1 + hydrogen atom, [H] | 99.6 |
| C-H | CC(=O)OC1[CH]CCC(OO)C1 + hydrogen atom, [H] | 100.9 |
| C-H | CC(=O)OC1[CH]C(OO)CCC1 + hydrogen atom, [H] | 101.3 |

**CC(=O)OC1CCCC(OS(C)(=O)=O)C1**

| bond | radicals formed | bond dissociation enthalpy (kcal/mol) |
| --- | --- | --- |
| C-S | CC(=O)OC1CCCC(O[S](=O)=O)C1 + methyl radical, [CH3] | 78.2 |
| O-S | CC(=O)OC1CCCC([O])C1 + C[S](=O)=O | 82.8 |
| C-O | CC(=O)OC1C[CH]CCC1 + CS([O])(=O)=O | 89.7 |
| C-O | CC([O])=O + CS(=O)(=O)OC1C[CH]CCC1 | 90.2 |
| C-C | methyl radical, [CH3] + CS(=O)(=O)OC1CCCC(O[C]=O)C1 | 94.0 |
| C-H | [CH2]C(=O)OC1CCCC(OS(C)(=O)=O)C1 + hydrogen atom, [H] | 98.7 |
| C-H | CC(=O)OC1CCC[C](OS(C)(=O)=O)C1 + hydrogen atom, [H] | 99.3 |
| C-H | CC(=O)OC1C[CH]CC(OS(C)(=O)=O)C1 + hydrogen atom, [H] | 99.5 |
| C-H | CC(=O)O[C]1CCCC(OS(C)(=O)=O)C1 + hydrogen atom, [H] | 99.8 |
| C-H | CC(=O)OC1[CH]CCC(OS(C)(=O)=O)C1 + hydrogen atom, [H] | 100.3 |
| C-H | CC(=O)OC1[CH]C(OS(C)(=O)=O)CCC1 + hydrogen atom, [H] | 100.7 |
| C-H | CC(=O)OC1CC[CH]C(OS(C)(=O)=O)C1 + hydrogen atom, [H] | 100.7 |
| C-O | acetyl radical, C[C]=O + CS(=O)(=O)OC1CCCC([O])C1 | 100.7 |
| C-H | [CH2]S(=O)(=O)OC1CCCC(OC(C)=O)C1 + hydrogen atom, [H] | 105.2 |

**CC(=O)OC1CCCC(P(C)(C)=O)C1**

| bond | radicals formed | bond dissociation enthalpy (kcal/mol) |
| --- | --- | --- |
| C-P | CC(=O)OC1C[CH]CCC1 + C[P](C)=O | 83.7 |
| C-P | CC(=O)OC1CCCC([P](C)=O)C1 + methyl radical, [CH3] | 86.5 |
| C-O | CC([O])=O + CP(C)(=O)C1C[CH]CCC1 | 91.2 |
| C-C | methyl radical, [CH3] + CP(C)(=O)C1CCCC(O[C]=O)C1 | 93.7 |
| C-H | CC(=O)OC1CCC[C](P(C)(C)=O)C1 + hydrogen atom, [H] | 94.9 |
| C-H | [CH2]C(=O)OC1CCCC(P(C)(C)=O)C1 + hydrogen atom, [H] | 98.5 |
| C-H | CC(=O)OC1[CH]C(P(C)(C)=O)CCC1 + hydrogen atom, [H] | 98.9 |
| C-H | CC(=O)O[C]1CCCC(P(C)(C)=O)C1 + hydrogen atom, [H] | 99.4 |
| C-H | CC(=O)OC1C[CH]CC(P(C)(C)=O)C1 + hydrogen atom, [H] | 99.6 |
| C-H | CC(=O)OC1CC[CH]C(P(C)(C)=O)C1 + hydrogen atom, [H] | 99.6 |
| C-H | CC(=O)OC1[CH]CCC(P(C)(C)=O)C1 + hydrogen atom, [H] | 100.4 |
| C-O | acetyl radical, C[C]=O + CP(C)(=O)C1CCCC([O])C1 | 101.1 |
| C-H | [CH2]P(C)(=O)C1CCCC(OC(C)=O)C1 + hydrogen atom, [H] | 102.9 |

**CC(=O)OC1CCCC(S(C)(=O)=O)C1**

| bond | radicals formed | bond dissociation enthalpy (kcal/mol) |
| --- | --- | --- |
| C-S | CC(=O)OC1CCCC([S](=O)=O)C1 + methyl radical, [CH3] | 71.5 |
| C-S | CC(=O)OC1C[CH]CCC1 + C[S](=O)=O | 72.1 |
| C-O | CC([O])=O + CS(=O)(=O)C1C[CH]CCC1 | 90.8 |
| C-C | methyl radical, [CH3] + CS(=O)(=O)C1CCCC(O[C]=O)C1 | 94.3 |
| C-H | CC(=O)OC1CCC[C](S(C)(=O)=O)C1 + hydrogen atom, [H] | 98.2 |
| C-H | [CH2]C(=O)OC1CCCC(S(C)(=O)=O)C1 + hydrogen atom, [H] | 98.5 |
| C-H | CC(=O)O[C]1CCCC(S(C)(=O)=O)C1 + hydrogen atom, [H] | 99.4 |
| C-H | CC(=O)OC1C[CH]CC(S(C)(=O)=O)C1 + hydrogen atom, [H] | 99.7 |
| C-H | CC(=O)OC1[CH]C(S(C)(=O)=O)CCC1 + hydrogen atom, [H] | 100.1 |
| C-H | CC(=O)OC1CC[CH]C(S(C)(=O)=O)C1 + hydrogen atom, [H] | 100.2 |
| C-H | CC(=O)OC1[CH]CCC(S(C)(=O)=O)C1 + hydrogen atom, [H] | 100.3 |
| C-O | acetyl radical, C[C]=O + CS(=O)(=O)C1CCCC([O])C1 | 101.2 |
| C-H | [CH2]S(=O)(=O)C1CCCC(OC(C)=O)C1 + hydrogen atom, [H] | 104.7 |

**CC(=O)OC1CCCC(S)C1**

| bond | radicals formed | bond dissociation enthalpy (kcal/mol) |
| --- | --- | --- |
| C-S | CC(=O)OC1C[CH]CCC1 + sulfanyl radical, [SH] | 74.5 |
| S-H | CC(=O)OC1CCCC([S])C1 + hydrogen atom, [H] | 87.7 |
| C-O | CC([O])=O + SC1C[CH]CCC1 | 90.3 |
| C-H | CC(=O)OC1CCC[C](S)C1 + hydrogen atom, [H] | 93.4 |
| C-C | methyl radical, [CH3] + O=[C]OC1CCCC(S)C1 | 94.0 |
| C-H | [CH2]C(=O)OC1CCCC(S)C1 + hydrogen atom, [H] | 98.5 |
| C-H | CC(=O)OC1C[CH]CC(S)C1 + hydrogen atom, [H] | 99.1 |
| C-H | CC(=O)O[C]1CCCC(S)C1 + hydrogen atom, [H] | 99.4 |
| C-H | CC(=O)OC1[CH]CCC(S)C1 + hydrogen atom, [H] | 99.9 |
| C-H | CC(=O)OC1CC[CH]C(S)C1 + hydrogen atom, [H] | 99.9 |
| C-O | acetyl radical, C[C]=O + [O]C1CCCC(S)C1 | 100.8 |
| C-H | CC(=O)OC1[CH]C(S)CCC1 + hydrogen atom, [H] | 100.8 |

**CC(=O)OC1CCCC([N+](=O)[O-])C1**

| bond | radicals formed | bond dissociation enthalpy (kcal/mol) |
| --- | --- | --- |
| C-N | CC(=O)OC1C[CH]CCC1 + O=[N+][O-] | 62.4 |
| C-O | CC([O])=O + O=[N+]([O-])C1C[CH]CCC1 | 90.2 |
| C-C | methyl radical, [CH3] + O=[C]OC1CCCC([N+](=O)[O-])C1 | 94.4 |
| C-H | CC(=O)OC1CCC[C]([N+](=O)[O-])C1 + hydrogen atom, [H] | 95.1 |
| C-H | [CH2]C(=O)OC1CCCC([N+](=O)[O-])C1 + hydrogen atom, [H] | 99.0 |
| C-H | CC(=O)OC1C[CH]CC([N+](=O)[O-])C1 + hydrogen atom, [H] | 99.8 |
| C-H | CC(=O)O[C]1CCCC([N+](=O)[O-])C1 + hydrogen atom, [H] | 99.8 |
| C-H | CC(=O)OC1[CH]CCC([N+](=O)[O-])C1 + hydrogen atom, [H] | 100.8 |
| C-H | CC(=O)OC1CC[CH]C([N+](=O)[O-])C1 + hydrogen atom, [H] | 101.0 |
| C-O | acetyl radical, C[C]=O + [O]C1CCCC([N+](=O)[O-])C1 | 101.3 |
| C-H | CC(=O)OC1[CH]C([N+](=O)[O-])CCC1 + hydrogen atom, [H] | 102.1 |

**CC(=O)OC1CCCC(c2ccccc2)C1**

| bond | radicals formed | bond dissociation enthalpy (kcal/mol) |
| --- | --- | --- |
| C-H | CC(=O)OC1CCC[C](c2ccccc2)C1 + hydrogen atom, [H] | 88.1 |
| C-O | CC([O])=O + [CH]1CCCC(c2ccccc2)C1 | 90.8 |
| C-C | methyl radical, [CH3] + O=[C]OC1CCCC(c2ccccc2)C1 | 93.7 |
| C-H | [CH2]C(=O)OC1CCCC(c2ccccc2)C1 + hydrogen atom, [H] | 98.5 |
| C-H | CC(=O)OC1CC[CH]C(c2ccccc2)C1 + hydrogen atom, [H] | 99.3 |
| C-H | CC(=O)OC1C[CH]CC(c2ccccc2)C1 + hydrogen atom, [H] | 99.4 |
| C-H | CC(=O)O[C]1CCCC(c2ccccc2)C1 + hydrogen atom, [H] | 99.5 |
| C-H | CC(=O)OC1[CH]C(c2ccccc2)CCC1 + hydrogen atom, [H] | 100.0 |
| C-H | CC(=O)OC1[CH]CCC(c2ccccc2)C1 + hydrogen atom, [H] | 100.0 |
| C-O | acetyl radical, C[C]=O + [O]C1CCCC(c2ccccc2)C1 | 100.8 |
| C-C | CC(=O)OC1C[CH]CCC1 + phenyl radical, [c]1ccccc1 | 101.8 |
| C-H | CC(=O)OC1CCCC(c2[c]cccc2)C1 + hydrogen atom, [H] | 111.9 |
| C-H | CC(=O)OC1CCCC(c2c[c]ccc2)C1 + hydrogen atom, [H] | 112.4 |
| C-H | CC(=O)OC1CCCC(c2cc[c]cc2)C1 + hydrogen atom, [H] | 112.9 |

**CC(C)(C)C1CCCC(C(F)(F)F)C1**

| bond | radicals formed | bond dissociation enthalpy (kcal/mol) |
| --- | --- | --- |
| C-C | tert-butyl radical, C[C](C)C + FC(F)(F)C1C[CH]CCC1 | 83.5 |
| C-C | methyl radical, [CH3] + C[C](C)C1CCCC(C(F)(F)F)C1 | 85.6 |
| C-H | CC(C)(C)[C]1CCCC(C(F)(F)F)C1 + hydrogen atom, [H] | 97.5 |
| C-H | CC(C)(C)C1[CH]CCC(C(F)(F)F)C1 + hydrogen atom, [H] | 98.7 |
| C-H | CC(C)(C)C1C[CH]CC(C(F)(F)F)C1 + hydrogen atom, [H] | 99.1 |
| C-H | CC(C)(C)C1[CH]C(C(F)(F)F)CCC1 + hydrogen atom, [H] | 99.2 |
| C-H | CC(C)(C)C1CCC[C](C(F)(F)F)C1 + hydrogen atom, [H] | 99.5 |
| C-H | CC(C)(C)C1CC[CH]C(C(F)(F)F)C1 + hydrogen atom, [H] | 100.0 |
| C-C | CC(C)(C)C1C[CH]CCC1 + F[C](F)F | 101.3 |
| C-H | [CH2]C(C)(C)C1CCCC(C(F)(F)F)C1 + hydrogen atom, [H] | 101.6 |
| C-F | CC(C)(C)C1CCCC([C](F)F)C1 + fluorine atom, [F] | 127.9 |